Enthalpies of homolysis of CC(=O)CC=Cc1cccc(-c2ccccc2)c1, calculated (isolated molecules, 298.15 K, ±3 kJ/mol)

bond  radicals formed                                          enthalpy of homolysis (kJ/mol)
C-C   CC(=O)CC=Cc1c[c]ccc1 + phenyl radical ([c]1ccccc1)       493.2
C-C   [CH]=CCC(C)=O + [c]1cccc(-c2ccccc2)c1                    487.6
C-H   CC(=O)CC=Cc1cccc(-c2cc[c]cc2)c1 + hydrogen atom ([H])    472.6
C-H   CC(=O)CC=Cc1cc[c]c(-c2ccccc2)c1 + hydrogen atom ([H])    472.3
C-H   CC(=O)CC=Cc1c[c]cc(-c2ccccc2)c1 + hydrogen atom ([H])    471.1
C-H   CC(=O)CC=Cc1cccc(-c2c[c]ccc2)c1 + hydrogen atom ([H])    471.0
C-H   CC(=O)CC=Cc1cccc(-c2[c]cccc2)c1 + hydrogen atom ([H])    470.4
C-H   CC(=O)CC=Cc1[c]ccc(-c2ccccc2)c1 + hydrogen atom ([H])    470.4
C-H   CC(=O)CC=Cc1[c]c(-c2ccccc2)ccc1 + hydrogen atom ([H])    468.6
C-H   CC(=O)C[C]=Cc1cccc(-c2ccccc2)c1 + hydrogen atom ([H])    453.3
C-H   CC(=O)CC=[C]c1cccc(-c2ccccc2)c1 + hydrogen atom ([H])    435.8
C-H   [CH2]C(=O)CC=Cc1cccc(-c2ccccc2)c1 + hydrogen atom ([H])  402.1
C-C   [CH2]C(C)=O + [CH]=Cc1cccc(-c2ccccc2)c1                  401.4
C-C   methyl radical ([CH3]) + O=[C]CC=Cc1cccc(-c2ccccc2)c1    352.4
C-H   CC(=O)[CH]C=Cc1cccc(-c2ccccc2)c1 + hydrogen atom ([H])   318.1
C-C   acetyl radical (C[C]=O) + [CH2]C=Cc1cccc(-c2ccccc2)c1    267.7